**Enthalpies of homolysis (computed, isolated molecules, 298.15 K, ±3 kJ/mol)**

COC(=O)CC=Cc1cccc(S)c1:

bond: radicals formed, enthalpy of homolysis (kJ/mol)
- C-C: CO[C]=O + [CH2]C=Cc1cccc(S)c1, 310.5
- C-H: COC(=O)[CH]C=Cc1cccc(S)c1 + hydrogen atom ([H]), 322.0
- S-H: COC(=O)CC=Cc1cccc([S])c1 + hydrogen atom ([H]), 336.0
- C-S: COC(=O)CC=Cc1c[c]ccc1 + sulfanyl radical ([SH]), 367.0
- C-O: methyl radical ([CH3]) + [O]C(=O)CC=Cc1cccc(S)c1, 367.6
- C-C: [CH2]C(=O)OC + [CH]=Cc1cccc(S)c1, 405.5
- C-H: [CH2]OC(=O)CC=Cc1cccc(S)c1 + hydrogen atom ([H]), 416.5
- C-O: methoxy radical (C[O]) + O=[C]CC=Cc1cccc(S)c1, 419.1
- C-H: COC(=O)CC=[C]c1cccc(S)c1 + hydrogen atom ([H]), 437.2
- C-H: COC(=O)C[C]=Cc1cccc(S)c1 + hydrogen atom ([H]), 458.3
- C-H: COC(=O)CC=Cc1[c]c(S)ccc1 + hydrogen atom ([H]), 467.0
- C-H: COC(=O)CC=Cc1c[c]cc(S)c1 + hydrogen atom ([H]), 472.9
- C-H: COC(=O)CC=Cc1[c]ccc(S)c1 + hydrogen atom ([H]), 476.6
- C-H: COC(=O)CC=Cc1cc[c]c(S)c1 + hydrogen atom ([H]), 476.8
- C-C: [CH]=CCC(=O)OC + Sc1c[c]ccc1, 488.8

COC(=O)CC=Cc1cccc(SC)c1:

- C-S: COC(=O)CC=Cc1cccc([S])c1 + methyl radical ([CH3]), 282.0
- C-C: CO[C]=O + [CH2]C=Cc1cccc(SC)c1, 310.6
- C-H: COC(=O)[CH]C=Cc1cccc(SC)c1 + hydrogen atom ([H]), 323.0
- C-S: COC(=O)CC=Cc1c[c]ccc1 + C[S], 362.1
- C-O: methyl radical ([CH3]) + CSc1cccc(C=CCC([O])=O)c1, 367.9
- C-H: [CH2]Sc1cccc(C=CCC(=O)OC)c1 + hydrogen atom ([H]), 393.4
- C-C: [CH2]C(=O)OC + [CH]=Cc1cccc(SC)c1, 405.5
- C-H: [CH2]OC(=O)CC=Cc1cccc(SC)c1 + hydrogen atom ([H]), 416.4
- C-O: methoxy radical (C[O]) + CSc1cccc(C=CC[C]=O)c1, 418.7
- C-H: COC(=O)CC=[C]c1cccc(SC)c1 + hydrogen atom ([H]), 437.5
- C-H: COC(=O)C[C]=Cc1cccc(SC)c1 + hydrogen atom ([H]), 456.9
- C-H: COC(=O)CC=Cc1[c]c(SC)ccc1 + hydrogen atom ([H]), 467.1
- C-H: COC(=O)CC=Cc1c[c]cc(SC)c1 + hydrogen atom ([H]), 470.9
- C-H: COC(=O)CC=Cc1cc[c]c(SC)c1 + hydrogen atom ([H]), 471.6
- C-H: COC(=O)CC=Cc1[c]ccc(SC)c1 + hydrogen atom ([H]), 473.7
- C-C: [CH]=CCC(=O)OC + CSc1c[c]ccc1, 489.1

COC(=O)c1cccc(C=CCC(C)(C)C)c1:

- C-C: [CH2]C=Cc1cccc(C(=O)OC)c1 + tert-butyl radical (C[C](C)C), 285.3
- C-H: COC(=O)c1cccc(C=C[CH]C(C)(C)C)c1 + hydrogen atom ([H]), 338.7
- C-O: methyl radical ([CH3]) + CC(C)(C)CC=Cc1cccc(C([O])=O)c1, 365.5
- C-C: COC(=O)c1cccc(C=CC[C](C)C)c1 + methyl radical ([CH3]), 366.3
- C-H: [CH2]OC(=O)c1cccc(C=CCC(C)(C)C)c1 + hydrogen atom ([H]), 414.8
- C-O: methoxy radical (C[O]) + CC(C)(C)CC=Cc1cccc([C]=O)c1, 420.6
- C-C: [CH]=Cc1cccc(C(=O)OC)c1 + [CH2]C(C)(C)C, 425.9
- C-H: [CH2]C(C)(C)CC=Cc1cccc(C(=O)OC)c1 + hydrogen atom ([H]), 427.3
- C-H: COC(=O)c1cccc([C]=CCC(C)(C)C)c1 + hydrogen atom ([H]), 436.1
- C-H: COC(=O)c1cccc(C=[C]CC(C)(C)C)c1 + hydrogen atom ([H]), 448.7
- C-C: CO[C]=O + CC(C)(C)CC=Cc1c[c]ccc1, 450.9
- C-H: COC(=O)c1c[c]cc(C=CCC(C)(C)C)c1 + hydrogen atom ([H]), 472.1
- C-H: COC(=O)c1[c]c(C=CCC(C)(C)C)ccc1 + hydrogen atom ([H]), 472.4
- C-H: COC(=O)c1cc[c]c(C=CCC(C)(C)C)c1 + hydrogen atom ([H]), 472.6
- C-H: COC(=O)c1[c]ccc(C=CCC(C)(C)C)c1 + hydrogen atom ([H]), 477.0
- C-C: COC(=O)c1c[c]ccc1 + [CH]=CCC(C)(C)C, 490.9

COC(=O)c1cccc(C=CCC(F)(F)F)c1:

- C-C: [CH2]C=Cc1cccc(C(=O)OC)c1 + F[C](F)F, 342.3
- C-H: COC(=O)c1cccc(C=C[CH]C(F)(F)F)c1 + hydrogen atom ([H]), 355.6
- C-O: methyl radical ([CH3]) + [O]C(=O)c1cccc(C=CCC(F)(F)F)c1, 367.6
- C-H: [CH2]OC(=O)c1cccc(C=CCC(F)(F)F)c1 + hydrogen atom ([H]), 415.9
- C-O: methoxy radical (C[O]) + O=[C]c1cccc(C=CCC(F)(F)F)c1, 421.8
- C-C: [CH]=Cc1cccc(C(=O)OC)c1 + [CH2]C(F)(F)F, 434.0
- C-H: COC(=O)c1cccc([C]=CCC(F)(F)F)c1 + hydrogen atom ([H]), 438.4
- C-C: CO[C]=O + FC(F)(F)CC=Cc1c[c]ccc1, 450.9
- C-H: COC(=O)c1cccc(C=[C]CC(F)(F)F)c1 + hydrogen atom ([H]), 459.1
- C-H: COC(=O)c1cc[c]c(C=CCC(F)(F)F)c1 + hydrogen atom ([H]), 469.8
- C-H: COC(=O)c1c[c]cc(C=CCC(F)(F)F)c1 + hydrogen atom ([H]), 472.8
- C-H: COC(=O)c1[c]c(C=CCC(F)(F)F)ccc1 + hydrogen atom ([H]), 473.3
- C-H: COC(=O)c1[c]ccc(C=CCC(F)(F)F)c1 + hydrogen atom ([H]), 477.5
- C-C: COC(=O)c1c[c]ccc1 + [CH]=CCC(F)(F)F, 490.8
- C-F: COC(=O)c1cccc(C=CC[C](F)F)c1 + fluorine atom ([F]), 534.9